# Electron affinities of radicals (computed, isolated molecules, 298.15 K, ±0.4 kcal/mol)

radical	anion	electron affinity (kcal/mol)
[C]#CCC(N)C#N	[C-]#CCC(N)C#N	81.3
C#CC[C](N)C#N	C#CC[C-](N)C#N	25.4
C#CCC([NH])C#N	C#CCC([NH-])C#N	43.5
[C]#CCC(N)CC	[C-]#CCC(N)CC	70.3
C#CCC([NH])CC	C#CCC([NH-])CC	25.1
[C]#CCC(N)CC#C	[C-]#CCC(N)CC#C	73.8
C#CCC([NH])CC#C	C#CCC([NH-])CC#C	29.3
[C]#CCC(N)CC(=O)O	[C-]#CCC(N)CC(=O)O	82.8
C#CCC(N)[CH]C(=O)O	C#CCC(N)[CH-]C(=O)O	46.2
C#CCC(N)CC([O])=O	C#CCC(N)CC(=O)[O-]	85.5